## Conformers of FC(F)[SiH2]COC(F)(F)F (calculated, gas phase, atoms numbered as in the SMILES, hydrogens last, ±0.1 kcal/mol)

{"conformer": "1", "shape": "F1-C2-Si4-C5 -59°; C2-Si4-C5-O6 -59°; Si4-C5-O6-C7 -179°; C5-O6-C7-F8 -59°", "relative_energy_kcal_per_mol": 0.00}
{"conformer": "2", "shape": "F1-C2-Si4-C5 58°; C2-Si4-C5-O6 180°; Si4-C5-O6-C7 180°; C5-O6-C7-F8 -60°", "relative_energy_kcal_per_mol": 0.34}
{"conformer": "3", "shape": "F1-C2-Si4-C5 -54°; C2-Si4-C5-O6 -75°; Si4-C5-O6-C7 -180°; C5-O6-C7-F8 179°", "relative_energy_kcal_per_mol": 1.04}
{"conformer": "4", "shape": "F1-C2-Si4-C5 51°; C2-Si4-C5-O6 83°; Si4-C5-O6-C7 -95°; C5-O6-C7-F8 58°", "relative_energy_kcal_per_mol": 1.58}
{"conformer": "5", "shape": "F1-C2-Si4-C5 58°; C2-Si4-C5-O6 173°; Si4-C5-O6-C7 103°; C5-O6-C7-F8 -179°", "relative_energy_kcal_per_mol": 1.68}